**Computed isomers of C14H18N4O (isolated molecules, 298.15 K, from a machine-learned potential, ±0.3 kcal/mol)**

isomer	relative enthalpy (kcal/mol)
CNc1cc(C(C)(C)C)c2cnc(/C=N\O)nc2c1	0.0
CNc1cc(C(C)(C)C)c2cnc(/C=N/O)nc2c1	2.4